# Heats of reaction (computed, gas phase, 298.15 K, machine-learned potential, ±4 kJ/mol)

reaction                                                                                      type                                             ΔH (kJ/mol)  Gibbs energy of reaction (kJ/mol)
O=[N+]([O-])c1ncccc1OCB(O)O + ClCl -> O=[N+]([O-])c1ncccc1OC(Cl)B(O)O + Cl                    chlorination of a saturated carbon               -121         -118
O=[N+]([O-])c1ncccc1OCB(O)O + ClCl -> O=[N+]([O-])c1nc(Cl)ccc1OCB(O)O + Cl                    chlorination of the aromatic ring                -132         -130
O=[N+]([O-])c1ncccc1OCB(O)O + 3 [H][H] -> Nc1ncccc1OCB(O)O + 2 O                              reduction of the nitro group with hydrogen       -516         -501
O=[N+]([O-])c1ncccc1OCB(O)O + O[N+](=O)[O-] -> O=[N+]([O-])c1ccnc([N+](=O)[O-])c1OCB(O)O + O  nitration of the aromatic ring with nitric acid  -92          -85